# Calculated geometry (isolated molecules, Å, at the energy minimum)

31
C12H16O2S
H -0.22 2.40 2.25
H -0.90 -4.11 -0.66
S -0.67 4.09 -2.24
C 0.34 -2.44 -1.13
H 1.46 2.25 1.73
O -0.54 -1.58 -0.52
C 0.14 -3.82 -0.59
H -1.74 0.40 2.21
H -1.15 -1.18 1.70
H 1.33 -1.43 1.03
C 0.63 1.72 2.19
H 2.33 0.01 0.84
C -0.97 1.36 -2.66
C -0.87 -0.24 2.17
H 0.77 -4.51 -1.13
C -0.21 2.07 -0.49
H 0.06 2.88 0.16
C -0.51 -0.24 -0.93
C -0.61 2.38 -1.79
H 0.91 1.45 3.20
H -1.17 -0.77 -2.89
H 1.88 -0.56 2.45
H -0.55 -0.46 3.19
O 1.14 -2.11 -1.95
H -0.75 3.89 -3.56
C -0.91 0.05 -2.22
C 1.53 -0.44 1.43
C -0.15 0.75 -0.02
H -1.29 1.58 -3.67
C 0.28 0.45 1.42
H 0.41 -3.84 0.47
SMILES: CC(=O)Oc1ccc(S)cc1C(C)(C)C